**Geometry (calculated, isolated molecules, Å, at the energy minimum)**

18
C5H9NO2S
C -1.730 -1.085 -0.747
C -1.848 -0.306 -1.979
C -0.214 0.675 0.336
O 1.344 -1.310 -0.359
H 2.467 1.647 1.160
H -2.323 0.504 0.576
N -1.919 0.359 -2.922
S 1.237 -0.302 0.659
H -0.916 -1.797 -0.868
H -2.654 -1.644 -0.602
O 1.202 -0.693 2.039
H -0.113 1.109 -0.660
H -1.421 -0.783 1.360
C -1.478 -0.173 0.458
H 2.545 1.213 -0.584
C 2.560 0.842 0.437
H -0.210 1.471 1.079
H 3.470 0.274 0.618
SMILES: CS(=O)(=O)CCCC#N

24
C9H12FNO
H -2.653 -2.547 1.730
C -1.144 -1.559 0.580
H 1.761 -0.339 1.820
C -0.074 -0.072 -1.570
H 0.034 1.122 -3.299
C 0.684 0.874 -2.461
C 0.245 -1.336 2.988
H 1.543 2.824 -2.472
C 1.108 2.145 -1.740
H 1.558 0.345 -2.842
N -0.049 2.812 -1.138
H -1.435 -2.345 3.873
O 0.718 -0.395 -0.479
C 0.096 -0.932 0.624
H 1.888 1.903 -1.014
H 0.174 3.775 -0.931
H 0.789 -1.248 3.917
F -0.365 -1.221 -2.288
H -1.668 -1.684 -0.355
C 0.796 -0.825 1.822
H -0.280 2.382 -0.251
H -1.032 0.332 -1.239
C -1.005 -1.951 2.964
C -1.689 -2.059 1.762
SMILES: NCC[C@@H](F)Oc1ccccc1

24
C9H12O3
C -0.242 -1.152 -0.485
C -0.521 2.809 1.917
C 1.156 -1.091 1.928
O -0.098 0.711 2.698
H 2.270 -2.734 1.147
H -0.098 1.541 -3.327
O -1.160 1.620 2.351
H 0.531 -0.103 -3.579
H 0.812 0.728 -2.033
C 1.474 -2.028 0.961
H 0.106 3.218 2.708
C 0.783 -2.057 -0.251
H 0.071 2.628 1.019
H -0.548 -1.875 -2.475
C 0.097 0.586 -2.848
C -0.577 -0.203 0.485
H -1.338 3.491 1.694
C 0.129 -0.180 1.675
H 1.045 -2.782 -1.009
H -2.040 -1.508 -1.596
H 1.683 -1.047 2.870
C -1.020 -1.173 -1.778
H -1.374 0.500 0.303
O -1.142 0.101 -2.375
SMILES: COCc1cccc(OOC)c1

13
C4H4ClF3O
F 1.042 0.273 -1.616
F -0.200 2.001 -1.942
C -0.569 -0.428 0.807
H 0.405 1.482 0.560
O -1.622 -0.763 1.290
F -1.070 0.029 -1.955
Cl 2.032 -0.536 1.589
C -0.160 0.805 -1.355
C -0.420 0.922 0.125
H 0.915 -1.683 -0.126
H 0.371 -2.209 1.492
C 0.626 -1.359 0.871
H -1.350 1.466 0.261
SMILES: O=C(CCl)CC(F)(F)F

18
C5H8F2O3
H -1.810 -0.441 3.170
O -0.025 1.000 2.018
C 1.771 -0.101 -0.524
H 0.494 1.593 -0.147
H 2.124 -0.112 0.509
O 1.710 -1.405 -1.071
H 2.482 0.458 -1.126
F 0.733 1.403 -2.726
C -1.768 -0.660 2.109
C -0.684 0.155 1.476
C -0.133 0.684 -1.969
H -1.584 -1.719 1.947
H -0.293 -0.281 -2.443
H -2.719 -0.414 1.640
F -1.309 1.357 -1.947
C 0.424 0.590 -0.567
H 1.123 -1.926 -0.520
O -0.534 -0.181 0.170
SMILES: CC(=O)O[C@@H](CO)C(F)F

13
C4H7ClS
H 0.366 -1.489 -1.873
Cl -2.411 -0.821 -2.431
C 0.613 -0.343 -0.147
S 0.001 0.363 1.331
H 2.184 1.362 1.499
C -1.588 -1.255 -0.895
C 1.161 1.731 1.501
H -2.023 -0.635 -0.116
H 0.956 2.199 2.460
H -1.836 -2.297 -0.711
C -0.124 -1.040 -1.019
H 1.022 2.460 0.708
H 1.679 -0.234 -0.306
SMILES: CS/C=C\CCl